Enthalpies of homolysis, computed (isolated molecules, 298.15 K, some bonds left out, ±0.5 kcal/mol)

C#Cc1ccc(C=C)nn1:

{"bond": "C-C", "radicals_formed": "[C]#C + C=Cc1cc[c]nn1", "enthalpy_of_homolysis_kcal_per_mol": 134.4}
{"bond": "C-C", "radicals_formed": "C#Cc1cc[c]nn1 + [CH]=C (vinyl radical)", "enthalpy_of_homolysis_kcal_per_mol": 114.2}
{"bond": "C-H", "radicals_formed": "C#Cc1[c]cc(C=C)nn1 + [H] (hydrogen atom)", "enthalpy_of_homolysis_kcal_per_mol": 111.9}
{"bond": "C-H", "radicals_formed": "C#Cc1c[c]c(C=C)nn1 + [H] (hydrogen atom)", "enthalpy_of_homolysis_kcal_per_mol": 110.3}
{"bond": "C-H", "radicals_formed": "C#Cc1ccc([C]=C)nn1 + [H] (hydrogen atom)", "enthalpy_of_homolysis_kcal_per_mol": 105.4}
{"bond": "C-H", "radicals_formed": "[CH]=Cc1ccc(C#C)nn1 + [H] (hydrogen atom)", "enthalpy_of_homolysis_kcal_per_mol": 110.7}

C#Cc1ccc(C=O)nn1:

{"bond": "C-C", "radicals_formed": "[C]#C + O=Cc1cc[c]nn1", "enthalpy_of_homolysis_kcal_per_mol": 134.4}
{"bond": "C-C", "radicals_formed": "C#Cc1cc[c]nn1 + [CH]=O (formyl radical)", "enthalpy_of_homolysis_kcal_per_mol": 95.1}
{"bond": "C-H", "radicals_formed": "[C]#Cc1ccc(C=O)nn1 + [H] (hydrogen atom)", "enthalpy_of_homolysis_kcal_per_mol": 134.1}
{"bond": "C-H", "radicals_formed": "C#Cc1[c]cc(C=O)nn1 + [H] (hydrogen atom)", "enthalpy_of_homolysis_kcal_per_mol": 112.6}
{"bond": "C-H", "radicals_formed": "C#Cc1c[c]c(C=O)nn1 + [H] (hydrogen atom)", "enthalpy_of_homolysis_kcal_per_mol": 113.8}
{"bond": "C-H", "radicals_formed": "C#Cc1ccc([C]=O)nn1 + [H] (hydrogen atom)", "enthalpy_of_homolysis_kcal_per_mol": 94.2}

C#Cc1ccc(CC)nn1:

{"bond": "C-C", "radicals_formed": "[C]#C + CCc1cc[c]nn1", "enthalpy_of_homolysis_kcal_per_mol": 134.1}
{"bond": "C-C", "radicals_formed": "C#Cc1cc[c]nn1 + [CH2]C (ethyl radical)", "enthalpy_of_homolysis_kcal_per_mol": 101.4}
{"bond": "C-C", "radicals_formed": "C#Cc1ccc([CH2])nn1 + [CH3] (methyl radical)", "enthalpy_of_homolysis_kcal_per_mol": 78.8}
{"bond": "C-H", "radicals_formed": "[C]#Cc1ccc(CC)nn1 + [H] (hydrogen atom)", "enthalpy_of_homolysis_kcal_per_mol": 133.6}
{"bond": "C-H", "radicals_formed": "C#Cc1[c]cc(CC)nn1 + [H] (hydrogen atom)", "enthalpy_of_homolysis_kcal_per_mol": 111.8}
{"bond": "C-H", "radicals_formed": "C#Cc1c[c]c(CC)nn1 + [H] (hydrogen atom)", "enthalpy_of_homolysis_kcal_per_mol": 110.9}
{"bond": "C-H", "radicals_formed": "C#Cc1ccc([CH]C)nn1 + [H] (hydrogen atom)", "enthalpy_of_homolysis_kcal_per_mol": 87.3}
{"bond": "C-H", "radicals_formed": "C#Cc1ccc(C[CH2])nn1 + [H] (hydrogen atom)", "enthalpy_of_homolysis_kcal_per_mol": 101.8}

C#Cc1ccc(Cc2ccccc2)nn1:

{"bond": "C-C", "radicals_formed": "[C]#C + [c]1ccc(Cc2ccccc2)nn1", "enthalpy_of_homolysis_kcal_per_mol": 134.0}
{"bond": "C-C", "radicals_formed": "C#Cc1cc[c]nn1 + [CH2]c1ccccc1 (benzyl radical)", "enthalpy_of_homolysis_kcal_per_mol": 90.0}
{"bond": "C-C", "radicals_formed": "C#Cc1ccc([CH2])nn1 + [c]1ccccc1 (phenyl radical)", "enthalpy_of_homolysis_kcal_per_mol": 92.1}
{"bond": "C-H", "radicals_formed": "[C]#Cc1ccc(Cc2ccccc2)nn1 + [H] (hydrogen atom)", "enthalpy_of_homolysis_kcal_per_mol": 133.8}
{"bond": "C-H", "radicals_formed": "C#Cc1[c]cc(Cc2ccccc2)nn1 + [H] (hydrogen atom)", "enthalpy_of_homolysis_kcal_per_mol": 112.0}
{"bond": "C-H", "radicals_formed": "C#Cc1c[c]c(Cc2ccccc2)nn1 + [H] (hydrogen atom)", "enthalpy_of_homolysis_kcal_per_mol": 111.4}
{"bond": "C-H", "radicals_formed": "C#Cc1ccc([CH]c2ccccc2)nn1 + [H] (hydrogen atom)", "enthalpy_of_homolysis_kcal_per_mol": 84.0}
{"bond": "C-H", "radicals_formed": "C#Cc1ccc(Cc2[c]cccc2)nn1 + [H] (hydrogen atom)", "enthalpy_of_homolysis_kcal_per_mol": 112.5}
{"bond": "C-H", "radicals_formed": "C#Cc1ccc(Cc2c[c]ccc2)nn1 + [H] (hydrogen atom)", "enthalpy_of_homolysis_kcal_per_mol": 112.6}
{"bond": "C-H", "radicals_formed": "C#Cc1ccc(Cc2cc[c]cc2)nn1 + [H] (hydrogen atom)", "enthalpy_of_homolysis_kcal_per_mol": 113.0}

C#Cc1ccc(OC)nn1:

{"bond": "C-C", "radicals_formed": "[C]#C + COc1cc[c]nn1", "enthalpy_of_homolysis_kcal_per_mol": 134.7}
{"bond": "C-O", "radicals_formed": "C#Cc1cc[c]nn1 + C[O] (methoxy radical)", "enthalpy_of_homolysis_kcal_per_mol": 106.1}
{"bond": "C-O", "radicals_formed": "C#Cc1ccc([O])nn1 + [CH3] (methyl radical)", "enthalpy_of_homolysis_kcal_per_mol": 74.6}
{"bond": "C-H", "radicals_formed": "[C]#Cc1ccc(OC)nn1 + [H] (hydrogen atom)", "enthalpy_of_homolysis_kcal_per_mol": 132.4}
{"bond": "C-H", "radicals_formed": "C#Cc1[c]cc(OC)nn1 + [H] (hydrogen atom)", "enthalpy_of_homolysis_kcal_per_mol": 112.4}
{"bond": "C-H", "radicals_formed": "C#Cc1c[c]c(OC)nn1 + [H] (hydrogen atom)", "enthalpy_of_homolysis_kcal_per_mol": 112.9}
{"bond": "C-H", "radicals_formed": "C#Cc1ccc(O[CH2])nn1 + [H] (hydrogen atom)", "enthalpy_of_homolysis_kcal_per_mol": 99.2}

C#Cc1ccc(S(C)(=O)=O)nn1:

{"bond": "C-C", "radicals_formed": "[C]#C + CS(=O)(=O)c1cc[c]nn1", "enthalpy_of_homolysis_kcal_per_mol": 134.3}
{"bond": "C-S", "radicals_formed": "C#Cc1cc[c]nn1 + C[S](=O)=O", "enthalpy_of_homolysis_kcal_per_mol": 76.5}
{"bond": "C-S", "radicals_formed": "C#Cc1ccc([S](=O)=O)nn1 + [CH3] (methyl radical)", "enthalpy_of_homolysis_kcal_per_mol": 74.3}
{"bond": "C-H", "radicals_formed": "[C]#Cc1ccc(S(C)(=O)=O)nn1 + [H] (hydrogen atom)", "enthalpy_of_homolysis_kcal_per_mol": 134.0}
{"bond": "C-H", "radicals_formed": "C#Cc1[c]cc(S(C)(=O)=O)nn1 + [H] (hydrogen atom)", "enthalpy_of_homolysis_kcal_per_mol": 112.8}
{"bond": "C-H", "radicals_formed": "C#Cc1c[c]c(S(C)(=O)=O)nn1 + [H] (hydrogen atom)", "enthalpy_of_homolysis_kcal_per_mol": 114.2}
{"bond": "C-H", "radicals_formed": "C#Cc1ccc(S([CH2])(=O)=O)nn1 + [H] (hydrogen atom)", "enthalpy_of_homolysis_kcal_per_mol": 104.6}

C#Cc1ccc(S)nn1:

{"bond": "C-C", "radicals_formed": "[C]#C + Sc1cc[c]nn1", "enthalpy_of_homolysis_kcal_per_mol": 134.5}
{"bond": "C-S", "radicals_formed": "C#Cc1cc[c]nn1 + [SH] (sulfanyl radical)", "enthalpy_of_homolysis_kcal_per_mol": 86.7}
{"bond": "C-H", "radicals_formed": "[C]#Cc1ccc(S)nn1 + [H] (hydrogen atom)", "enthalpy_of_homolysis_kcal_per_mol": 132.8}
{"bond": "C-H", "radicals_formed": "C#Cc1[c]cc(S)nn1 + [H] (hydrogen atom)", "enthalpy_of_homolysis_kcal_per_mol": 112.4}
{"bond": "C-H", "radicals_formed": "C#Cc1c[c]c(S)nn1 + [H] (hydrogen atom)", "enthalpy_of_homolysis_kcal_per_mol": 111.6}
{"bond": "S-H", "radicals_formed": "C#Cc1ccc([S])nn1 + [H] (hydrogen atom)", "enthalpy_of_homolysis_kcal_per_mol": 86.9}

C#Cc1ccc(SC)nn1:

{"bond": "C-C", "radicals_formed": "[C]#C + CSc1cc[c]nn1", "enthalpy_of_homolysis_kcal_per_mol": 134.4}
{"bond": "C-S", "radicals_formed": "C#Cc1cc[c]nn1 + C[S]", "enthalpy_of_homolysis_kcal_per_mol": 86.6}
{"bond": "C-S", "radicals_formed": "C#Cc1ccc([S])nn1 + [CH3] (methyl radical)", "enthalpy_of_homolysis_kcal_per_mol": 75.1}
{"bond": "C-H", "radicals_formed": "[C]#Cc1ccc(SC)nn1 + [H] (hydrogen atom)", "enthalpy_of_homolysis_kcal_per_mol": 132.3}
{"bond": "C-H", "radicals_formed": "C#Cc1[c]cc(SC)nn1 + [H] (hydrogen atom)", "enthalpy_of_homolysis_kcal_per_mol": 112.3}
{"bond": "C-H", "radicals_formed": "C#Cc1c[c]c(SC)nn1 + [H] (hydrogen atom)", "enthalpy_of_homolysis_kcal_per_mol": 111.7}
{"bond": "C-H", "radicals_formed": "C#Cc1ccc(S[CH2])nn1 + [H] (hydrogen atom)", "enthalpy_of_homolysis_kcal_per_mol": 95.4}